A relaxed molecule, calculated positions (Å). Atoms in the order of the SMILES, hydrogens last

## Clc1ccc(CC=C=CC2CCC2)cc1

Positions:
Cl1 -1.747 -2.791 -2.794
C2 -1.798 -1.427 -1.728
C3 -1.284 -0.209 -2.151
C4 -1.325 0.877 -1.284
C5 -1.870 0.763 -0.007
C6 -1.839 1.923 0.946
C7 -0.634 1.891 1.867
C8 0.172 0.865 1.968
C9 0.955 -0.183 1.982
C10 2.085 -0.391 1.023
C11 2.354 0.654 -0.076
C12 2.665 -0.508 -1.046
C13 1.887 -1.447 -0.100
C14 -2.381 -0.472 0.390
C15 -2.350 -1.570 -0.462
H16 -0.860 -0.117 -3.140
H17 -0.921 1.828 -1.608
H18 -2.749 1.939 1.549
H19 -1.821 2.859 0.385
H20 -0.454 2.777 2.467
H21 0.754 -0.977 2.696
H22 3.004 -0.612 1.571
H23 3.127 1.397 0.109
H24 1.429 1.159 -0.352
H25 3.728 -0.745 -1.055
H26 2.310 -0.420 -2.070
H27 2.275 -2.448 0.069
H28 0.834 -1.505 -0.378
H29 -2.800 -0.581 1.382
H30 -2.747 -2.525 -0.153

Double bonds: C7=C8, C8=C9
Aromatic bonds: C2:C3, C2:C15, C3:C4, C4:C5, C5:C14, C14:C15